## Deprotonation enthalpies, computed (isolated molecules, 298.15 K, from a machine-learned potential, ±2 kJ/mol)

### O=C(NC[N+](=O)[O-])OCC(F)(F)F

| ion formed | atom | deprotonation enthalpy (kJ/mol) |
| --- | --- | --- |
| O=C([N-]C[N+](=O)[O-])OCC(F)(F)F | N | 1404 |
| O=C(N[CH-][N+](=O)[O-])OCC(F)(F)F | C | 1430 |

### O=C(NC[N+](=O)[O-])OCC1CC1

| ion formed | atom | deprotonation enthalpy (kJ/mol) |
| --- | --- | --- |
| O=C([N-]C[N+](=O)[O-])OCC1CC1 | N | 1441 |
| O=C(N[CH-][N+](=O)[O-])OCC1CC1 | C | 1452 |

### O=C(NC[N+](=O)[O-])OCCc1ccccc1

| ion formed | atom | deprotonation enthalpy (kJ/mol) |
| --- | --- | --- |
| O=C([N-]C[N+](=O)[O-])OCCc1ccccc1 | N | 1431 |
| O=C(N[CH-][N+](=O)[O-])OCCc1ccccc1 | C | 1448 |

### O=C(NC[N+](=O)[O-])OCCl

| ion formed | atom | deprotonation enthalpy (kJ/mol) |
| --- | --- | --- |
| O=C([N-]C[N+](=O)[O-])OCCl | N | 1407 |
| O=C(N[CH-][N+](=O)[O-])OCCl | C | 1429 |

### O=C(NC[N+](=O)[O-])OCO

| ion formed | atom | deprotonation enthalpy (kJ/mol) |
| --- | --- | --- |
| O=C([N-]C[N+](=O)[O-])OCO | N | 1414 |
| O=C(N[CH-][N+](=O)[O-])OCO | C | 1435 |

### O=C(NCc1ccccc1)OCC(F)(F)F

| ion formed | atom | deprotonation enthalpy (kJ/mol) |
| --- | --- | --- |
| O=C([N-]Cc1ccccc1)OCC(F)(F)F | N | 1458 |

### O=C(NCc1ccccc1)OCC1CC1

| ion formed | atom | deprotonation enthalpy (kJ/mol) |
| --- | --- | --- |
| O=C([N-]Cc1ccccc1)OCC1CC1 | N | 1489 |

### O=C(NCc1ccccc1)OCCO

| ion formed | atom | deprotonation enthalpy (kJ/mol) |
| --- | --- | --- |
| O=C([N-]Cc1ccccc1)OCCO | N | 1458 |
| O=C(NCc1ccccc1)OCC[O-] | O | 1558 |

### O=C(NCc1ccccc1)OCF

| ion formed | atom | deprotonation enthalpy (kJ/mol) |
| --- | --- | --- |
| O=C([N-]Cc1ccccc1)OCF | N | 1463 |

### O=C(NCc1ccccc1)OCS

| ion formed | atom | deprotonation enthalpy (kJ/mol) |
| --- | --- | --- |
| O=C(NCc1ccccc1)OC[S-] | S | 1439 |
| O=C([N-]Cc1ccccc1)OCS | N | 1466 |

### O=C(NCc1ccccc1)OCc1ccccc1

| ion formed | atom | deprotonation enthalpy (kJ/mol) |
| --- | --- | --- |
| O=C([N-]Cc1ccccc1)OCc1ccccc1 | N | 1481 |

### O=C(O)CNC(=O)OCC(=O)O

| ion formed | atom | deprotonation enthalpy (kJ/mol) |
| --- | --- | --- |
| O=C([O-])COC(=O)NCC(=O)O | O | 1344 |
| O=C([O-])CNC(=O)OCC(=O)O | O | 1354 |
| O=C(O)C[N-]C(=O)OCC(=O)O | N | 1367 |
| O=C(O)[CH-]NC(=O)OCC(=O)O | C | 1451 |
| O=C(O)[CH-]OC(=O)NCC(=O)O | C | 1492 |